# Computed conformers of CO[C@@H]1NCN[C@@H]2CCC[C@@]21C(=O)Nc1ccccc1 (gas phase, atoms numbered as in the SMILES, hydrogens last, from a machine-learned potential, ±0.4 kJ/mol)

conformer: shape | relative energy (kJ/mol)
1: C1-O2-C3-N4 -71°; C10-C11-C12-O13 25°; C11-C12-N14-C15 -176°; C12-N14-C15-C16 176°; O2 on C3 axial; C8 on C7 axial; C10 on C11 equatorial; C12 on C11 axial; hydrogen bond N14-H···N4 1.93 Å | 0.00
2: C1-O2-C3-N4 -68°; C10-C11-C12-O13 24°; C11-C12-N14-C15 -176°; C12-N14-C15-C16 -7°; O2 on C3 axial; C8 on C7 axial; C10 on C11 equatorial; C12 on C11 axial; hydrogen bond N14-H···N4 1.93 Å | 0.18
3: C1-O2-C3-N4 -69°; C10-C11-C12-O13 109°; C11-C12-N14-C15 -180°; C12-N14-C15-C16 176°; O2 on C3 equatorial; C8 on C7 equatorial; C10 on C11 axial; C12 on C11 equatorial; hydrogen bond N14-H···O2 1.97 Å | 6.44
4: C1-O2-C3-N4 -69°; C10-C11-C12-O13 0°; C11-C12-N14-C15 -178°; C12-N14-C15-C16 172°; O2 on C3 equatorial; C8 on C7 equatorial; C10 on C11 axial; C12 on C11 equatorial | 19.92